Reaction thermochemistry, calculated (isolated molecules, 298.15 K, ±0.03 eV):

reaction: reaction enthalpy (eV)
COCC=CCC1CC1 + [H][H] = COCC=CCC(C)C: -1.653
COCC=CCC1CC1 + C=CC=C = COCC1CC=CCC1CC1CC1: -1.710
COCC=CCC1CC1 + ClCl = COCC=CCC1(Cl)CC1 + Cl: -1.321
COCC=CCC1CC1 + BrBr = COCC(Br)C(Br)CC1CC1: -1.326
COCC=CCC1CC1 + Br = COCCC(Br)CC1CC1: -0.858
COCC=CCC1CC1 + O = COCC(O)CCC1CC1: -0.553
COCC=CCC1CC1 + [H][H] = COCCCCC1CC1: -1.260
COCC=CCC1CC1 + O = COCCC(O)CC1CC1: -0.565
CS(=O)NC(=S)NBr + ClCl = O=S(CCl)NC(=S)NBr + Cl: -1.044